Calculated conformers (gas phase, atoms numbered as in the SMILES, hydrogens last, from a machine-learned potential, ±0.004 eV):

**Cc1nc(C[C@@H](CO)OB(O)c2conn2)nc2c1C[C@@H](O)C2**

conformer,shape,relative energy (eV)
1,N3-C4-C5-C6 88°; C4-C5-C6-C7 177°; C5-C6-C7-O8 -176°; C6-C7-O8-H32 64°; C5-C6-O9-B10 91°,0.000
2,N3-C4-C5-C6 86°; C4-C5-C6-C7 179°; C5-C6-C7-O8 -66°; C6-C7-O8-H32 75°; C5-C6-O9-B10 89°,0.002
3,N3-C4-C5-C6 132°; C4-C5-C6-C7 -171°; C5-C6-C7-O8 -169°; C6-C7-O8-H32 -162°; C5-C6-O9-B10 136°; hydrogen bond O11-H···O8 1.96 Å,0.009
4,N3-C4-C5-C6 121°; C4-C5-C6-C7 -166°; C5-C6-C7-O8 -179°; C6-C7-O8-H32 49°; C5-C6-O9-B10 113°,0.036
5,N3-C4-C5-C6 -43°; C4-C5-C6-C7 -167°; C5-C6-C7-O8 -62°; C6-C7-O8-H32 179°; C5-C6-O9-B10 104°,0.107

**Cc1nc(C[C@@H](CO)OB(O)c2conn2)nc2c1C[C@H](O)C2**

conformer,shape,relative energy (eV)
1,N3-C4-C5-C6 -52°; C4-C5-C6-C7 -165°; C5-C6-C7-O8 -177°; C6-C7-O8-H32 -54°; C5-C6-O9-B10 102°,0.000
2,N3-C4-C5-C6 43°; C4-C5-C6-C7 124°; C5-C6-C7-O8 -59°; C6-C7-O8-H32 -78°; C5-C6-O9-B10 82°; hydrogen bond O11-H···N3 1.78 Å,0.097
3,N3-C4-C5-C6 -127°; C4-C5-C6-C7 64°; C5-C6-C7-O8 178°; C6-C7-O8-H32 55°; C5-C6-O9-B10 148°; hydrogen bond O8-H···N16 2.14 Å,0.100
4,N3-C4-C5-C6 160°; C4-C5-C6-C7 172°; C5-C6-C7-O8 -176°; C6-C7-O8-H32 68°; C5-C6-O9-B10 116°; hydrogen bond O11-H···N17 1.91 Å,0.108
5,N3-C4-C5-C6 89°; C4-C5-C6-C7 -78°; C5-C6-C7-O8 -68°; C6-C7-O8-H32 160°; C5-C6-O9-B10 65°,0.149

**Cc1nc(C[C@@]23N[C@]2(CCO)CCS3)c[nH]1**

conformer,shape,relative energy (eV)
1,N3-C4-C5-C6 63°; C4-C5-C6-N7 -175°; N7-C8-C9-C10 154°; C8-C9-C10-O11 -85°; C9-C10-O11-H27 76°; hydrogen bond O11-H···N3 1.84 Å,0.000
2,N3-C4-C5-C6 59°; C4-C5-C6-N7 -161°; N7-C8-C9-C10 179°; C8-C9-C10-O11 -44°; C9-C10-O11-H27 -44°; hydrogen bond O11-H···N3 1.82 Å,0.014
3,N3-C4-C5-C6 57°; C4-C5-C6-N7 -156°; N7-C8-C9-C10 -57°; C8-C9-C10-O11 72°; C9-C10-O11-H27 -41°; hydrogen bond O11-H···N7 2.01 Å,0.065
4,N3-C4-C5-C6 131°; C4-C5-C6-N7 -132°; N7-C8-C9-C10 16°; C8-C9-C10-O11 -62°; C9-C10-O11-H27 61°; hydrogen bond O11-H···N7 2.04 Å,0.136
5,N3-C4-C5-C6 -71°; C4-C5-C6-N7 92°; N7-C8-C9-C10 -51°; C8-C9-C10-O11 74°; C9-C10-O11-H27 -47°; hydrogen bond O11-H···N7 2.01 Å,0.155